# Bond lengths and angles of c1cc(O[C@]23CCCC[C@H]2CCN3)no1 (computed, isolated molecules, atoms numbered as in the SMILES, hydrogens last)

bond: length (Å)
- C1:C2: 1.349
- C2:C3: 1.427
- C3-O4: 1.328
- O4-C5: 1.497
- C5-C6: 1.521
- C6-C7: 1.524
- C7-C8: 1.539
- C8-C9: 1.533
- C9-C10: 1.522
- C10-C11: 1.542
- C11-C12: 1.530
- C12-N13: 1.459
- C3:N14: 1.314
- N14:O15: 1.401
- O15:C1: 1.340
- C10-C5: 1.539
- N13-C5: 1.419
- C1-H16: 1.076
- C2-H17: 1.073
- C6-H18: 1.089
- C6-H19: 1.090
- C7-H20: 1.091
- C7-H21: 1.089
- C8-H22: 1.091
- C8-H23: 1.091
- C9-H24: 1.091
- C9-H25: 1.093
- C10-H26: 1.090
- C11-H27: 1.090
- C11-H28: 1.088
- C12-H29: 1.088
- C12-H30: 1.096
- N13-H31: 1.011

angle: value (degrees)
- C2-C1-O15: 111.2
- C1-C2-C3: 103.0
- C2-C3-O4: 122.8
- C2-C3-N14: 112.1
- O4-C3-N14: 125.1
- C3-O4-C5: 119.1
- O4-C5-C6: 108.0
- O4-C5-C10: 102.6
- O4-C5-N13: 113.1
- C6-C5-C10: 114.0
- C6-C5-N13: 114.7
- C10-C5-N13: 103.9
- C5-C6-C7: 109.6
- C6-C7-C8: 111.1